Relaxed molecules: calculated positions (Å); atoms in the order of the SMILES, hydrogens last

**O=[N+]([O-])[C@H]1CC[C@H]1Oc1ccccc1**

Double bond: O1=N2
Aromatic bonds: C9:C10, C9:C14, C10:C11, C11:C12, C12:C13, C13:C14

atom x y z
O1 1.873 0.973 3.138
N2 1.906 1.428 2.007
O3 2.864 1.376 1.252
C4 0.647 2.063 1.514
C5 0.873 3.008 0.326
C6 0.539 1.852 -0.646
C7 -0.086 1.104 0.549
O8 0.229 -0.238 0.772
C9 -0.366 -1.169 -0.033
C10 -0.027 -2.495 0.232
C11 -0.587 -3.511 -0.525
C12 -1.485 -3.216 -1.550
C13 -1.811 -1.894 -1.807
C14 -1.256 -0.859 -1.055
H15 0.121 2.396 2.400
H16 1.865 3.440 0.254
H17 0.122 3.796 0.323
H18 -0.106 2.070 -1.492
H19 1.440 1.344 -0.981
H20 -1.164 1.272 0.624
H21 0.669 -2.702 1.032
H22 -0.322 -4.537 -0.315
H23 -1.920 -4.010 -2.138
H24 -2.504 -1.651 -2.602
H25 -1.517 0.163 -1.279

**O=C(/C=C/C(F)(F)F)OCOc1ccccc1**

Double bonds: O1=C2, C3=C4
Aromatic bonds: C12:C13, C12:C17, C13:C14, C14:C15, C15:C16, C16:C17

atom x y z
O1 -0.429 -2.338 -1.572
C2 -0.975 -1.651 -0.751
C3 -1.591 -2.142 0.506
C4 -1.528 -3.435 0.802
C5 -2.119 -4.008 2.047
F6 -1.179 -4.601 2.789
F7 -3.035 -4.938 1.753
F8 -2.712 -3.088 2.808
O9 -1.126 -0.311 -0.850
C10 -0.498 0.294 -1.982
O11 0.850 0.519 -1.761
C12 1.200 1.562 -0.936
C13 0.307 2.248 -0.120
C14 0.779 3.296 0.669
C15 2.121 3.649 0.655
C16 3.005 2.945 -0.158
C17 2.549 1.904 -0.953
H18 -2.073 -1.424 1.152
H19 -1.038 -4.139 0.144
H20 -1.042 1.223 -2.141
H21 -0.565 -0.375 -2.832
H22 -0.733 1.965 -0.069
H23 0.085 3.827 1.303
H24 2.477 4.460 1.273
H25 4.052 3.209 -0.178
H26 3.217 1.349 -1.596

**C#C[C@@H]1CC[C@H](C(F)F)CC1**

Triple bond: C1#C2

atom x y z
C1 2.393 1.009 1.961
C2 1.313 0.479 1.885
C3 0.000 -0.163 1.760
C4 0.095 -1.447 0.924
C5 0.425 -1.149 -0.533
C6 -0.599 -0.192 -1.141
C7 -0.246 0.115 -2.572
F8 -1.189 0.921 -3.135
F9 -0.221 -1.027 -3.314
C10 -0.692 1.096 -0.326
C11 -1.022 0.796 1.131
H12 3.343 1.476 2.042
H13 -0.336 -0.423 2.765
H14 -0.870 -1.958 0.980
H15 0.843 -2.113 1.352
H16 0.458 -2.074 -1.106
H17 1.420 -0.696 -0.590
H18 -1.579 -0.679 -1.163
H19 0.721 0.606 -2.686
H20 -1.448 1.754 -0.752
H21 0.265 1.623 -0.376
H22 -1.065 1.719 1.707
H23 -2.006 0.325 1.192